Tautomeric equilibria, computed (gas phase, 298.15 K, ±1.2 to 3 kJ/mol):

| tautomer A | tautomer B | ΔH (A to B) (kJ/mol) | ΔG (A to B) (kJ/mol) |
| --- | --- | --- | --- |
| OC=C1CCCC1S | O=CC1CCCC1S | -19.7 | -22.7 |
| CCC=C(O)OCBr | CCCC(=O)OCBr | -105.8 | -104.1 |
| CCCOC(=O)C=[N+]([O-])O | CCCOC(=O)C[N+](=O)[O-] | -23.8 | -28.6 |
| CCCOC(O)=C[N+](=O)[O-] | CCCOC(=O)C[N+](=O)[O-] | -42.4 | -47.3 |
| CCCOC(O)=C=[N+]([O-])O | CCCOC(=O)C[N+](=O)[O-] | -244.3 | -243.5 |
| OC=C1CCN(CO)C1 | O=CC1CCN(CO)C1 | -31.4 | -31.8 |
| CC(=O)OC(C[SiH3])N=O | CC(=O)OC(C[SiH3])=NO | -64.1 | -63.7 |
| C=C(O)OC(C[SiH3])N=O | CC(=O)OC(C[SiH3])=NO | -178.7 | -179.5 |
| C=C(O)OC(C[SiH3])=NO | CC(=O)OC(C[SiH3])=NO | -94.2 | -96.7 |
| C=C(O)Oc1ccc2c(CC)c[nH]c2c1 | CCc1c[nH]c2cc(OC(C)=O)ccc12 | -100.3 | -102.2 |
| C=C(O)CC#C[N+](=O)[O-] | CC(=O)CC#C[N+](=O)[O-] | -43.5 | -45.9 |
| CC(O)=CC#C[N+](=O)[O-] | CC(=O)CC#C[N+](=O)[O-] | -2.9 | -4.8 |
| C=C(O)Oc1cccc(C(=O)CS(C)(=O)=O)c1 | CC(=O)Oc1cccc(C(=O)CS(C)(=O)=O)c1 | -108.9 | -110.6 |
| CC(=O)Oc1cccc(C(O)=CS(C)(=O)=O)c1 | CC(=O)Oc1cccc(C(=O)CS(C)(=O)=O)c1 | -17.7 | -19.1 |
| C=C(O)Oc1cccc(C(O)=CS(C)(=O)=O)c1 | CC(=O)Oc1cccc(C(=O)CS(C)(=O)=O)c1 | -120.9 | -124.1 |
| NC=CCCO | N=CCCCO | -5.4 | -5.0 |
| CC(O)=C(N)C(O)=NCc1ccccc1 | CC(=O)C(N)C(=O)NCc1ccccc1 | -55.1 | -59.0 |
| CC(=O)C(N)C(O)=NCc1ccccc1 | CC(=O)C(N)C(=O)NCc1ccccc1 | -58.8 | -59.7 |
| CC(O)C(=N)C(=O)NCc1ccccc1 | CC(=O)C(N)C(=O)NCc1ccccc1 | -46.8 | -48.3 |
| C=C(O)N=c1nc(NC(C)=O)cc(C(=O)OC)[nH]1 | COC(=O)c1cc(NC(C)=O)nc(NC(C)=O)n1 | -140.1 | -140.9 |
| C=C(O)N=c1nc(C(=O)OC)cc(NC(C)=O)[nH]1 | COC(=O)c1cc(NC(C)=O)nc(NC(C)=O)n1 | -165.4 | -166.7 |
| COC(=O)c1cc(N=C(C)O)nc(NC(C)=O)n1 | COC(=O)c1cc(NC(C)=O)nc(NC(C)=O)n1 | -27.9 | -28.9 |
| COC(=O)c1cc(=NC(C)=O)[nH]c(N=C(C)O)n1 | COC(=O)c1cc(NC(C)=O)nc(NC(C)=O)n1 | -44.1 | -47.6 |